# Bond strengths of N#CN1C(=O)CC(=O)NC1=O (computed, gas phase, 298.15 K, machine-learned potential, ±0.5 kcal/mol)

bond,radicals formed,bond dissociation enthalpy (kcal/mol)
C-N,[C]#N + O=C1CC(=O)NC(=O)[N]1,118.1
C-H,N#CN1C(=O)[CH]C(=O)NC1=O + [H],91.7
N-H,N#CN1C(=O)CC(=O)[N]C1=O + [H],120.8